# Enthalpies of homolysis of CN(C)N1CCC(S(C)(=O)=O)C1 (computed, gas phase, 298.15 K, from a machine-learned potential, ±0.02 eV)

bond: radicals formed; enthalpy of homolysis (eV)
N-N: C[N]C + CS(=O)(=O)C1CC[N]C1; 2.425
C-N: [CH3] + C[N]N1CCC(S(C)(=O)=O)C1; 2.787
C-S: CN(C)N1C[CH]CC1 + C[S](=O)=O; 3.101
C-S: CN(C)N1CCC([S](=O)=O)C1 + [CH3]; 3.103
C-H: CN(C)N1[CH]C(S(C)(=O)=O)CC1 + [H]; 3.832
C-H: CN(C)N1[CH]CC(S(C)(=O)=O)C1 + [H]; 3.955
C-H: [CH2]N(C)N1CCC(S(C)(=O)=O)C1 + [H]; 4.038
C-H: CN(C)N1CC[C](S(C)(=O)=O)C1 + [H]; 4.241
C-H: CN(C)N1C[CH]C(S(C)(=O)=O)C1 + [H]; 4.248
C-H: [CH2]S(=O)(=O)C1CCN(N(C)C)C1 + [H]; 4.501